Electron affinities of radicals (computed, gas phase, 298.15 K, ±0.4 kcal/mol)

radical                  anion                     electron affinity (kcal/mol)
O=[N+]([O-])CCCC[S]      O=[N+]([O-])CCCC[S-]      56.5
[O]Cc1cc2cccc(F)c2[nH]1  [O-]Cc1cc2cccc(F)c2[nH]1  62.3
OCC1=Cc2cccc(F)c2[N]1    OCc1cc2cccc(F)c2[n-]1     66.0
NC(=O)[N]C(=O)O          NC(=O)[N-]C(=O)O          90.0
[NH]C(=O)NC(=O)O         [NH-]C(=O)NC(=O)O         91.0
NC(=O)NC([O])=O          NC(=O)NC(=O)[O-]          98.5